**Bond dissociation enthalpy by substituent, calculated (gas phase, 298.15 K, machine-learned potential, ±0.5 kcal/mol)**

substituent	molecule	product	bond dissociation enthalpy (kcal/mol)
mercapto	O=C1CC(Cl)CN1S	O=C1C[C](Cl)CN1S + [H]	96.1
amino	NN1CC(Cl)CC1=O	NN1C[C](Cl)CC1=O + [H]	96.4
trifluoromethyl	O=C1CC(Cl)CN1C(F)(F)F	O=C1C[C](Cl)CN1C(F)(F)F + [H]	96.4
methylthio	CSN1CC(Cl)CC1=O	CSN1C[C](Cl)CC1=O + [H]	96.4
ethyl	CCN1CC(Cl)CC1=O	CCN1C[C](Cl)CC1=O + [H]	96.1
phenyl	O=C1CC(Cl)CN1c1ccccc1	O=C1C[C](Cl)CN1c1ccccc1 + [H]	96.3
isopropyl	CC(C)N1CC(Cl)CC1=O	CC(C)N1C[C](Cl)CC1=O + [H]	96.3
dimethylamino	CN(C)N1CC(Cl)CC1=O	CN(C)N1C[C](Cl)CC1=O + [H]	96.1
cyclopropyl	O=C1CC(Cl)CN1C1CC1	O=C1C[C](Cl)CN1C1CC1 + [H]	96.5
formyl	O=CN1CC(Cl)CC1=O	O=CN1C[C](Cl)CC1=O + [H]	96.4
methyl	CN1CC(Cl)CC1=O	CN1C[C](Cl)CC1=O + [H]	96.0
ethynyl	C#CN1CC(Cl)CC1=O	C#CN1C[C](Cl)CC1=O + [H]	96.1
methylsulfonyl	CS(=O)(=O)N1CC(Cl)CC1=O	CS(=O)(=O)N1C[C](Cl)CC1=O + [H]	97.0
carbamoyl	NC(=O)N1CC(Cl)CC1=O	NC(=O)N1C[C](Cl)CC1=O + [H]	96.4
methoxy	CON1CC(Cl)CC1=O	CON1C[C](Cl)CC1=O + [H]	96.5
methoxycarbonyl	COC(=O)N1CC(Cl)CC1=O	COC(=O)N1C[C](Cl)CC1=O + [H]	96.5
tert-butyl	CC(C)(C)N1CC(Cl)CC1=O	CC(C)(C)N1C[C](Cl)CC1=O + [H]	96.3
carboxy	O=C(O)N1CC(Cl)CC1=O	O=C(O)N1C[C](Cl)CC1=O + [H]	96.4
hydroxymethyl	O=C1CC(Cl)CN1CO	O=C1C[C](Cl)CN1CO + [H]	96.4
bromo	O=C1CC(Cl)CN1Br	O=C1C[C](Cl)CN1Br + [H]	96.5
H	O=C1CC(Cl)CN1	O=C1C[C](Cl)CN1 + [H]	95.9
acetamido	CC(=O)NN1CC(Cl)CC1=O	CC(=O)NN1C[C](Cl)CC1=O + [H]	96.8
acetoxy	CC(=O)ON1CC(Cl)CC1=O	CC(=O)ON1C[C](Cl)CC1=O + [H]	96.5
benzyl	O=C1CC(Cl)CN1Cc1ccccc1	O=C1C[C](Cl)CN1Cc1ccccc1 + [H]	96.2
hydroxy	O=C1CC(Cl)CN1O	O=C1C[C](Cl)CN1O + [H]	96.5
acetyl	CC(=O)N1CC(Cl)CC1=O	CC(=O)N1C[C](Cl)CC1=O + [H]	96.5
vinyl	C=CN1CC(Cl)CC1=O	C=CN1C[C](Cl)CC1=O + [H]	95.9
aminomethyl	NCN1CC(Cl)CC1=O	NCN1C[C](Cl)CC1=O + [H]	96.1
chloro	O=C1CC(Cl)CN1Cl	O=C1C[C](Cl)CN1Cl + [H]	96.5
fluoro	O=C1CC(Cl)CN1F	O=C1C[C](Cl)CN1F + [H]	96.7
cyano	N#CN1CC(Cl)CC1=O	N#CN1C[C](Cl)CC1=O + [H]	96.3
nitro	O=C1CC(Cl)CN1[N+](=O)[O-]	O=C1C[C](Cl)CN1[N+](=O)[O-] + [H]	96.6